Bonds broken and formed, computed (isolated molecules, 298.15 K, bond dissociation enthalpies in kJ/mol, ±2 kJ/mol)

CC(=O)Oc1csc(S)n1 + S (hydrogen sulfide) → Sc1csc(S)n1 + CC(=O)O (acetic acid)
Broken: C-O in CC(=O)Oc1csc(S)n1 427, S-H in S (hydrogen sulfide) 380
Formed: C-S in Sc1csc(S)n1 374, O-H in CC(=O)O (acetic acid) 457
ΔH = 807 - 831 = -24 kJ/mol

CC(=O)Oc1nc(C(C)(C)C)cs1 + Cl (hydrogen chloride) → CC(=O)OCl + CC(C)(C)c1cscn1
Broken: O-C in CC(=O)Oc1nc(C(C)(C)C)cs1 407, Cl-H in Cl (hydrogen chloride) 431
Formed: O-Cl in CC(=O)OCl 197, C-H in CC(C)(C)c1cscn1 465
ΔH = 838 - 662 = 176 kJ/mol